## Computed geometry (isolated molecules, Å, at the energy minimum)

### CC(=O)O/C=C/C=C/C=C/c1ccccc1, C14H14O2

Rotational constants (GHz): 2.981, 0.109, 0.105

30
C14H14O2
H -3.398 5.997 -4.462
C 0.432 -0.828 0.605
H 3.145 -1.899 3.335
C 2.514 -2.732 3.053
C 1.377 -1.213 1.484
C 0.905 -4.867 2.328
H -0.041 -3.519 0.973
H 0.278 -5.699 2.040
C -0.661 2.243 -1.350
C 2.695 -3.970 3.657
C -0.589 0.905 -0.814
C -1.619 2.619 -2.203
H 1.107 1.218 0.389
H -1.649 5.742 -4.636
C 1.527 -2.538 2.082
H -0.325 -1.531 0.275
C -2.654 4.259 -3.506
H 3.464 -4.096 4.407
O -3.536 3.510 -3.821
H 2.108 -0.474 1.798
C 0.725 -3.631 1.727
C 0.355 0.505 0.063
H -1.340 0.195 -1.141
H 0.087 2.965 -1.046
H 2.028 -6.009 3.764
H -2.285 6.319 -3.102
O -1.628 3.912 -2.678
C 1.891 -5.044 3.297
H -2.414 1.986 -2.564
C -2.496 5.678 -3.954

### CC(=O)O/C=C/C=C/C=C\c1ccccc1, C14H14O2

Rotational constants (GHz): 1.474, 0.140, 0.131

30
C14H14O2
H 1.686 0.447 -1.934
C 1.703 3.512 -3.379
H 0.177 4.254 -4.695
H -1.213 -2.877 2.576
H 3.061 2.484 -2.073
C -0.817 -1.339 0.333
H -1.206 2.219 -4.540
C 2.119 2.437 -2.602
O -0.265 -1.648 3.965
C -0.737 0.010 -3.127
C -0.567 -0.491 -0.685
H 2.313 4.401 -3.449
H -1.638 -1.611 -2.177
C 0.503 3.428 -4.079
O -1.250 -3.522 4.755
C 0.118 1.204 -3.191
C -0.065 -2.066 6.264
H -1.343 -2.268 0.133
C -0.607 -2.528 4.948
C -0.275 2.282 -3.992
H -0.046 0.436 -0.477
H 0.119 -0.172 1.919
C 1.337 1.291 -2.511
C -1.001 -0.745 -2.040
C -0.416 -1.087 1.697
H -0.360 -2.764 7.038
C -0.683 -1.943 2.687
H -1.221 -0.268 -4.056
H 1.019 -2.002 6.207
H -0.445 -1.071 6.486